Effects of one substituent, computed (isolated molecules, 298.15 K, ±3 kJ/mol):

Addition of methanol to the carbonyl group with CO:

substituent	molecule	product	reaction enthalpy (kJ/mol)
bromo	O=C(CO)CBr	COC(O)(CO)CBr	-52
acetamido	CC(=O)NCC(=O)CO	COC(O)(CO)CNC(C)=O	-50
fluoro	O=C(CO)CF	COC(O)(CO)CF	-48
4-pyridyl	O=C(CO)Cc1ccncc1	COC(O)(CO)Cc1ccncc1	-47
aminomethyl	NCCC(=O)CO	COC(O)(CO)CCN	-46
2-thienyl	O=C(CO)Cc1cccs1	COC(O)(CO)Cc1cccs1	-46
2-furyl	O=C(CO)Cc1ccco1	COC(O)(CO)Cc1ccco1	-45
phenyl	O=C(CO)Cc1ccccc1	COC(O)(CO)Cc1ccccc1	-44
4-methoxyphenyl	COc1ccc(CC(=O)CO)cc1	COc1ccc(CC(O)(CO)OC)cc1	-43
hydroxy	O=C(CO)CO	COC(O)(CO)CO	-43
4-aminophenyl	Nc1ccc(CC(=O)CO)cc1	COC(O)(CO)Cc1ccc(N)cc1	-42
4-(trifluoromethyl)phenyl	O=C(CO)Cc1ccc(C(F)(F)F)cc1	COC(O)(CO)Cc1ccc(C(F)(F)F)cc1	-42
H	CC(=O)CO	COC(C)(O)CO	-42
methoxy	COCC(=O)CO	COCC(O)(CO)OC	-41
chloromethyl	O=C(CO)CCCl	COC(O)(CO)CCCl	-40
methylsulfinyl	CS(=O)CC(=O)CO	COC(O)(CO)CS(C)=O	-40
methyl	CCC(=O)CO	CCC(O)(CO)OC	-39
4-methylphenyl	Cc1ccc(CC(=O)CO)cc1	COC(O)(CO)Cc1ccc(C)cc1	-39
fluoromethyl	O=C(CO)CCF	COC(O)(CO)CCF	-38
hydroxymethyl	O=C(CO)CCO	COC(O)(CO)CCO	-35
propargyl	C#CCCC(=O)CO	C#CCCC(O)(CO)OC	-33
silyl	O=C(CO)C[SiH3]	COC(O)(CO)C[SiH3]	-31
isopropyl	CC(C)CC(=O)CO	COC(O)(CO)CC(C)C	-21

Hydrogenation of the C=O bond with [H][H]:

substituent	molecule	product	reaction enthalpy (kJ/mol)
H	O=CCc1ccco1	OCCc1ccco1	-80
allyl	C=CCC(=O)Cc1ccco1	C=CCC(O)Cc1ccco1	-70
benzyl	O=C(Cc1ccccc1)Cc1ccco1	OC(Cc1ccccc1)Cc1ccco1	-67
methyl	CC(=O)Cc1ccco1 (2-(2-oxopropyl)furan)	CC(O)Cc1ccco1	-66
hydroxymethyl	O=C(CO)Cc1ccco1	OCC(O)Cc1ccco1	-66
4-(trifluoromethyl)phenyl	O=C(Cc1ccco1)c1ccc(C(F)(F)F)cc1	OC(Cc1ccco1)c1ccc(C(F)(F)F)cc1	-66
vinyl	C=CC(=O)Cc1ccco1	C=CC(O)Cc1ccco1	-62

Proton affinity:

substituent	molecule	product	proton affinity (kJ/mol)
nitro	NC(C(=O)OCO)[N+](=O)[O-]	NC(C(=[OH+])OCO)[N+](=O)[O-]	800
fluoro	NC(F)C(=O)OCO	NC(F)C(=[OH+])OCO	814
cyano	N#CC(N)C(=O)OCO	N#CC(N)C(=[OH+])OCO	815
chloro	NC(Cl)C(=O)OCO	NC(Cl)C(=[OH+])OCO	819
bromo	NC(Br)C(=O)OCO	NC(Br)C(=[OH+])OCO	819
trifluoromethyl	NC(C(=O)OCO)C(F)(F)F	NC(C(=[OH+])OCO)C(F)(F)F	827
methylsulfonyl	CS(=O)(=O)C(N)C(=O)OCO	CS(=O)(=O)C(N)C(=[OH+])OCO	831
hydroxy	NC(O)C(=O)OCO	NC(O)C(=[OH+])OCO	840
mercapto	NC(S)C(=O)OCO	NC(S)C(=[OH+])OCO	845
formyl	NC(C=O)C(=O)OCO	NC(C=O)C(=[OH+])OCO	848
carboxy	NC(C(=O)O)C(=O)OCO	NC(C(=O)O)C(=[OH+])OCO	851
methoxy	COC(N)C(=O)OCO	COC(N)C(=[OH+])OCO	851
methylthio	CSC(N)C(=O)OCO	CSC(N)C(=[OH+])OCO	855
ethynyl	C#CC(N)C(=O)OCO	C#CC(N)C(=[OH+])OCO	858
amino	NC(N)C(=O)OCO	NC(N)C(=[OH+])OCO	861
H	NCC(=O)OCO	NCC(=[OH+])OCO	862
acetoxy	CC(=O)OC(N)C(=O)OCO	CC(=O)OC(N)C(=[OH+])OCO	862
vinyl	C=CC(N)C(=O)OCO	C=CC(N)C(=[OH+])OCO	869
dimethylamino	CN(C)C(N)C(=O)OCO	CN(C)C(N)C(=[OH+])OCO	869
methyl	CC(N)C(=O)OCO	CC(N)C(=[OH+])OCO	872
hydroxymethyl	NC(CO)C(=O)OCO	NC(CO)C(=[OH+])OCO	875
ethyl	CCC(N)C(=O)OCO	CCC(N)C(=[OH+])OCO	876
cyclopropyl	NC(C(=O)OCO)C1CC1	NC(C(=[OH+])OCO)C1CC1	879
isopropyl	CC(C)C(N)C(=O)OCO	CC(C)C(N)C(=[OH+])OCO	881
phenyl	NC(C(=O)OCO)c1ccccc1	NC(C(=[OH+])OCO)c1ccccc1	883
benzyl	NC(Cc1ccccc1)C(=O)OCO	NC(Cc1ccccc1)C(=[OH+])OCO	886